**Acidities, calculated (gas phase, 298.15 K, from a machine-learned potential, ±0.5 kcal/mol)**

C#CC=CC[N+](=O)[O-]:

{"ion_formed": "C#CC=C[CH-][N+](=O)[O-]", "atom": "C", "deprotonation_enthalpy_kcal_per_mol": 334.4}
{"ion_formed": "[C-]#CC=CC[N+](=O)[O-]", "atom": "C", "deprotonation_enthalpy_kcal_per_mol": 362.4}

CN(C)CNC(=O)CN:

{"ion_formed": "CN(C)C[N-]C(=O)CN", "atom": "N", "deprotonation_enthalpy_kcal_per_mol": 356.5}
{"ion_formed": "CN(C)CNC(=O)[CH-]N", "atom": "C", "deprotonation_enthalpy_kcal_per_mol": 376.0}

C=CC(CCN)=NC:

{"ion_formed": "C=CC(CC[NH-])=NC", "atom": "N", "deprotonation_enthalpy_kcal_per_mol": 389.2}

C[Si](C)(C)C(O)CO:

{"ion_formed": "C[Si](C)(C)C([O-])CO", "atom": "O", "deprotonation_enthalpy_kcal_per_mol": 360.2}
{"ion_formed": "C[Si](C)(C)C(O)C[O-]", "atom": "O", "deprotonation_enthalpy_kcal_per_mol": 361.9}

CC(=O)CSCCl:

{"ion_formed": "CC(=O)[CH-]SCCl", "atom": "C", "deprotonation_enthalpy_kcal_per_mol": 348.7}
{"ion_formed": "[CH2-]C(=O)CSCCl", "atom": "C", "deprotonation_enthalpy_kcal_per_mol": 355.9}

NCC(F)CC(F)F:

{"ion_formed": "[NH-]CC(F)CC(F)F", "atom": "N", "deprotonation_enthalpy_kcal_per_mol": 384.3}

NC(=O)C1CCN=N1:

{"ion_formed": "NC(=O)[C-]1CCN=N1", "atom": "C", "deprotonation_enthalpy_kcal_per_mol": 348.8}
{"ion_formed": "[NH-]C(=O)C1CCN=N1", "atom": "N", "deprotonation_enthalpy_kcal_per_mol": 354.1}